**Enthalpies of isomers, calculated (gas phase, 298.15 K)**

C8H14O2S (±0.02 eV):

{"isomer": "C=C(CO/C=C\\CC)[S@](C)=O", "relative_enthalpy_ev": 0.687}
{"isomer": "C=C(CCO)CO/C=C\\SC", "relative_enthalpy_ev": 0.149}
{"isomer": "C=C[C@H](CCO)S/C=C\\CO", "relative_enthalpy_ev": 0.000}

C7H13NO2 (±0.02 eV):

{"isomer": "O=N[C@H](CCO)CC1CC1", "relative_enthalpy_ev": 3.644}
{"isomer": "CN(C)C/C(O)=C/[C@H]1CO1", "relative_enthalpy_ev": 2.490}
{"isomer": "CC(=O)C1CCN(O)CC1", "relative_enthalpy_ev": 1.766}
{"isomer": "CC[C@H]1NC[C@@H]1C(=O)OC", "relative_enthalpy_ev": 1.091}
{"isomer": "NCCOC(=O)CC1CC1", "relative_enthalpy_ev": 1.079}
{"isomer": "NC(=O)COCC1CCC1", "relative_enthalpy_ev": 1.028}
{"isomer": "C/N=C(/CCO)CC(C)=O", "relative_enthalpy_ev": 0.987}
{"isomer": "CC(=O)[C@H]1C[C@H](CN)CO1", "relative_enthalpy_ev": 0.848}
{"isomer": "CCCN(C)C(=O)CC=O", "relative_enthalpy_ev": 0.493}
{"isomer": "CC(=O)CC(N)CC(C)=O", "relative_enthalpy_ev": 0.268}
{"isomer": "CC(C)CNC(=O)CC=O", "relative_enthalpy_ev": 0.057}
{"isomer": "CC(C)[C@H]1COC(=O)[C@@H]1N", "relative_enthalpy_ev": 0.000}

C11H9ClN2O2 (±0.011 eV):

{"isomer": "N#CCCC(=O)O/N=C\\c1ccc(Cl)cc1", "relative_enthalpy_ev": 0.088}
{"isomer": "N#CCCC(=O)O/N=C/c1ccc(Cl)cc1", "relative_enthalpy_ev": 0.000}

C8H6BrNS (±0.02 eV):

{"isomer": "C#Cc1cc(Br)cc(SC)n1", "relative_enthalpy_ev": 2.341}
{"isomer": "Sc1ccc2c(Br)c[nH]c2c1", "relative_enthalpy_ev": 0.460}
{"isomer": "Cc1nc2cccc(Br)c2s1", "relative_enthalpy_ev": 0.000}

C5H7N3S (±0.018 eV):

{"isomer": "NCc1cnc(S)cn1", "relative_enthalpy_ev": 0.174}
{"isomer": "C1Cc2nsnc2CN1", "relative_enthalpy_ev": 0.000}

C4H7F2N (±0.007 eV):

{"isomer": "C/N=C(/C)C(F)F", "relative_enthalpy_ev": 0.169}
{"isomer": "C/N=C(\\C)C(F)F", "relative_enthalpy_ev": 0.000}

C7H5F2N5O2 (±0.03 eV):

{"isomer": "ONc1nnc2cc(C(F)F)nc(O)c2n1", "relative_enthalpy_ev": 0.402}
{"isomer": "O=C(OCC(F)F)c1nncc2nn[nH]c12", "relative_enthalpy_ev": 0.000}

C11H18B2N3O6P (±0.014 eV):

{"isomer": "CP(C)[C@H](B(O)O)C(=O)[C@H]1[C@H](Oc2ccncn2)[C@@]1(N)B(O)O", "relative_enthalpy_ev": 0.288}
{"isomer": "CP(C)[C@H](B(O)O)C(=O)[C@H]1[C@H](Oc2ccncn2)[C@]1(N)B(O)O", "relative_enthalpy_ev": 0.222}
{"isomer": "CP(C)[C@H](B(O)O)C(=O)[C@@H]1[C@H](Oc2ccncn2)[C@]1(N)B(O)O", "relative_enthalpy_ev": 0.021}
{"isomer": "CP(C)[C@H](B(O)O)C(=O)[C@H]1[C@@H](Oc2ccncn2)[C@@]1(N)B(O)O", "relative_enthalpy_ev": 0.000}